Conformers, calculated (gas phase, atoms numbered as in the SMILES, hydrogens last, ±0.1 kcal/mol)

CCO/C(=N\OB(O)OC(F)F)c1nnncc1C

conformer: shape | relative energy (kcal/mol)
1: C1-C2-O3-C4 62°; C2-O3-C4-N5 -155°; C4-N5-O6-B7 173°; N5-O6-B7-O8 -5°; O6-B7-O8-H25 180° | 0.00
2: C1-C2-O3-C4 158°; C2-O3-C4-N5 -160°; C4-N5-O6-B7 172°; N5-O6-B7-O8 -7°; O6-B7-O8-H25 176° | 1.49
3: C1-C2-O3-C4 62°; C2-O3-C4-N5 -153°; C4-N5-O6-B7 170°; N5-O6-B7-O8 -7°; O6-B7-O8-H25 176° | 1.59
4: C1-C2-O3-C4 63°; C2-O3-C4-N5 -154°; C4-N5-O6-B7 -179°; N5-O6-B7-O8 -180°; O6-B7-O8-H25 -179° | 2.39

CCO/C(=N/c1cc(Cl)c(C(=O)O)s1)[C@@H]1CCCOC1

1: C1-C2-O3-C4 180°; C2-O3-C4-N5 1°; C4-N5-C6-C7 -93°; C8-C10-C11-O12 0°; C10-C11-O13-H27 180°; C4 on C15 equatorial | 0.00
2: C1-C2-O3-C4 -82°; C2-O3-C4-N5 -1°; C4-N5-C6-C7 87°; C8-C10-C11-O12 0°; C10-C11-O13-H27 -180°; C4 on C15 equatorial | 0.49
3: C1-C2-O3-C4 82°; C2-O3-C4-N5 1°; C4-N5-C6-C7 98°; C8-C10-C11-O12 -1°; C10-C11-O13-H27 180°; C4 on C15 equatorial | 0.51
4: C1-C2-O3-C4 82°; C2-O3-C4-N5 2°; C4-N5-C6-C7 89°; C8-C10-C11-O12 -179°; C10-C11-O13-H27 -180°; C4 on C15 equatorial | 0.57
5: C1-C2-O3-C4 -179°; C2-O3-C4-N5 -3°; C4-N5-C6-C7 104°; C8-C10-C11-O12 -179°; C10-C11-O13-H27 -180°; C4 on C15 equatorial | 2.24